Calculated bonds broken and formed (gas phase, 298.15 K, bond dissociation enthalpies in kcal/mol, ±0.5 kcal/mol):

COC(=O)C=CC(C)=O + hydrogen sulfide, S -> COC(=O)C=CS + acetaldehyde, CC=O: ΔH 6.5 kcal/mol
  broken: C-C in COC(=O)C=CC(C)=O 95.7, S-H in hydrogen sulfide, S 90.9
  formed: C-S in COC(=O)C=CS 91.0, C-H in acetaldehyde, CC=O 89.1